Calculated proton affinities of O=C=CCC1CC1 (gas phase, 298.15 K, ±0.019 eV):

| ion formed | atom | proton affinity (eV) |
| --- | --- | --- |
| [OH+]=C=CCC1CC1 | O | 7.259 |